Conformers, computed (gas phase, atoms numbered as in the SMILES, hydrogens last, from a machine-learned potential, ±0.1 kcal/mol):

**C=CO[C@@H](/C=C\C1CCC1)NC(C)=O**

conformer	shape	energy above the lowest (kcal/mol)
1	C1-C2-O3-C4 -1°; C2-O3-C4-C5 164°; O3-C4-C5-C6 -167°; C5-C6-C7-C8 147°; O3-C4-N11-C12 124°	0.00
2	C1-C2-O3-C4 167°; C2-O3-C4-C5 171°; O3-C4-C5-C6 -171°; C5-C6-C7-C8 145°; O3-C4-N11-C12 108°	1.00
3	C1-C2-O3-C4 -3°; C2-O3-C4-C5 75°; O3-C4-C5-C6 -173°; C5-C6-C7-C8 -110°; O3-C4-N11-C12 111°	1.85

**COc1ccc(CC(=O)C[C@@H](O)N(C)C)cc1**

conformer	shape	energy above the lowest (kcal/mol)
1	C1-O2-C3-C4 180°; C5-C6-C7-C8 -65°; C6-C7-C8-O9 100°; C7-C8-C10-C11 161°; C8-C10-C11-O12 65°; hydrogen bond O12-H···O9 2.05 Å	0.00
2	C1-O2-C3-C4 0°; C5-C6-C7-C8 115°; C6-C7-C8-O9 106°; C7-C8-C10-C11 163°; C8-C10-C11-O12 65°; hydrogen bond O12-H···O9 2.07 Å	0.05

**COC(=O)[C@@H]1CC[C@@H](F)[C@@H](NC(C)=O)C1**

conformer	shape	energy above the lowest (kcal/mol)
1	C1-O2-C3-O4 3°; O2-C3-C5-C6 -178°; C8-C10-N11-C12 -151°; C10-N11-C12-C13 -175°; C3 on C5 axial; F9 on C8 axial; N11 on C10 equatorial	0.00
2	C1-O2-C3-O4 3°; O2-C3-C5-C6 -180°; C8-C10-N11-C12 -149°; C10-N11-C12-C13 -177°; C3 on C5 axial; F9 on C8 axial; N11 on C10 equatorial	0.03
3	C1-O2-C3-O4 1°; O2-C3-C5-C6 170°; C8-C10-N11-C12 -91°; C10-N11-C12-C13 172°; C3 on C5 axial; F9 on C8 axial; N11 on C10 equatorial	0.61
4	C1-O2-C3-O4 -1°; O2-C3-C5-C6 169°; C8-C10-N11-C12 -154°; C10-N11-C12-C13 15°; C3 on C5 axial; F9 on C8 axial; N11 on C10 equatorial	3.14

**COC(=O)[C@@H]1CC[C@@H](F)[C@H](NC(C)=O)C1**

conformer	shape	energy above the lowest (kcal/mol)
1	C1-O2-C3-O4 -1°; O2-C3-C5-C6 -66°; C8-C10-N11-C12 79°; C10-N11-C12-C13 176°; C3 on C5 axial; F9 on C8 axial; N11 on C10 axial; hydrogen bond N11-H···O4 1.92 Å	0.00
2	C1-O2-C3-O4 2°; O2-C3-C5-C6 -153°; C8-C10-N11-C12 163°; C10-N11-C12-C13 -172°; C3 on C5 equatorial; F9 on C8 equatorial; N11 on C10 equatorial	1.74
3	C1-O2-C3-O4 1°; O2-C3-C5-C6 -170°; C8-C10-N11-C12 -61°; C10-N11-C12-C13 171°; C3 on C5 equatorial; F9 on C8 equatorial; N11 on C10 equatorial	2.53
4	C1-O2-C3-O4 0°; O2-C3-C5-C6 73°; C8-C10-N11-C12 165°; C10-N11-C12-C13 -173°; C3 on C5 equatorial; F9 on C8 equatorial; N11 on C10 equatorial	2.70
5	C1-O2-C3-O4 1°; O2-C3-C5-C6 -160°; C8-C10-N11-C12 90°; C10-N11-C12-C13 13°; C3 on C5 equatorial; F9 on C8 equatorial; N11 on C10 equatorial	4.53

**COC(=O)[C@@H]1CC[C@H](F)[C@@H](NC(C)=O)C1**

conformer	shape	energy above the lowest (kcal/mol)
1	C1-O2-C3-O4 3°; O2-C3-C5-C6 -177°; C8-C10-N11-C12 -162°; C10-N11-C12-C13 170°; C3 on C5 axial; F9 on C8 equatorial; N11 on C10 equatorial	0.00
2	C1-O2-C3-O4 -1°; O2-C3-C5-C6 168°; C8-C10-N11-C12 60°; C10-N11-C12-C13 -170°; C3 on C5 axial; F9 on C8 equatorial; N11 on C10 equatorial	0.68
3	C1-O2-C3-O4 -1°; O2-C3-C5-C6 165°; C8-C10-N11-C12 61°; C10-N11-C12-C13 -172°; C3 on C5 axial; F9 on C8 equatorial; N11 on C10 equatorial	0.68
4	C1-O2-C3-O4 1°; O2-C3-C5-C6 -168°; C8-C10-N11-C12 -80°; C10-N11-C12-C13 -173°; C3 on C5 equatorial; F9 on C8 axial; N11 on C10 axial	1.05
5	C1-O2-C3-O4 0°; O2-C3-C5-C6 53°; C8-C10-N11-C12 -79°; C10-N11-C12-C13 -174°; C3 on C5 equatorial; F9 on C8 axial; N11 on C10 axial	1.35

**COC(=O)[C@@H]1CC[C@H](F)[C@H](NC(C)=O)C1**

conformer	shape	energy above the lowest (kcal/mol)
1	C1-O2-C3-O4 -1°; O2-C3-C5-C6 -70°; C8-C10-N11-C12 80°; C10-N11-C12-C13 -176°; C3 on C5 equatorial; F9 on C8 axial; N11 on C10 equatorial	0.00
2	C1-O2-C3-O4 -1°; O2-C3-C5-C6 -72°; C8-C10-N11-C12 82°; C10-N11-C12-C13 -173°; C3 on C5 equatorial; F9 on C8 axial; N11 on C10 equatorial	0.00
3	C1-O2-C3-O4 0°; O2-C3-C5-C6 -164°; C8-C10-N11-C12 86°; C10-N11-C12-C13 -172°; C3 on C5 equatorial; F9 on C8 axial; N11 on C10 equatorial	0.34
4	C1-O2-C3-O4 0°; O2-C3-C5-C6 77°; C8-C10-N11-C12 153°; C10-N11-C12-C13 173°; C3 on C5 equatorial; F9 on C8 axial; N11 on C10 equatorial	0.71
5	C1-O2-C3-O4 1°; O2-C3-C5-C6 -166°; C8-C10-N11-C12 150°; C10-N11-C12-C13 -12°; C3 on C5 equatorial; F9 on C8 axial; N11 on C10 equatorial	3.62